## Tautomeric equilibria (computed, gas phase, 298.15 K, ±3 kJ/mol)

tautomer A: tautomer B; ΔH (A to B) (kJ/mol); ΔG (A to B) (kJ/mol)
- ONc1cc(CN2CCC3SCCCC32)no1: O=NC1CC(CN2CCC3SCCCC32)=NO1; 82; 79
- ONc1cc(CN2CCC3SCCCC32)no1: ON=C1CC(CN2CCC3SCCCC32)=NO1; 3; 1
- ONc1cc(CN2CCC3SCCCC32)no1: ON=c1cc(CN2CCC3SCCCC32)[nH]o1; 45; 45
- COCOC(=O)NCC#N: COCOC(O)=NCC#N; 71; 73